Vibrations (calculated, isolated molecules, harmonic)

COC/C=C(\c1ccc(Cl)cc1)C1CC1, C13H15ClO

Harmonic vibrations (cm^-1): 24, 53, 62, 67, 72, 124, 133, 169, 200, 223, 278, 303, 326, 342, 375, 417, 436, 476, 497, 549, 627, 649, 663, 736, 768, 797, 826, 845, 846, 867, 886, 939, 952, 971, 987, 999, 1031, 1037, 1051, 1084, 1107, 1121, 1124, 1137, 1143, 1160, 1185, 1197, 1205, 1212, 1224, 1255, 1297, 1321, 1327, 1351, 1398, 1422, 1431, 1471, 1476, 1495, 1499, 1514, 1517, 1530, 1608, 1642, 1696, 2997, 3020, 3055, 3080, 3139, 3142, 3150, 3157, 3163, 3188, 3196, 3212, 3214, 3230, 3247
Zero-point energy: 6.754 eV
Entropy at 298.15 K (vibrations below 60 cm^-1 counted as 60): 518.0 J/(mol K)
Rotational constants (GHz): 0.772, 0.288, 0.236

NC/C=C\c1cccc(CCO)c1, C11H15NO

Harmonic vibrations (cm^-1): 29, 50, 85, 101, 132, 148, 174, 223, 262, 277, 332, 355, 390, 434, 442, 473, 508, 557, 631, 674, 725, 728, 764, 819, 861, 874, 898, 928, 940, 974, 976, 996, 999, 1015, 1056, 1076, 1081, 1093, 1115, 1174, 1187, 1195, 1200, 1229, 1256, 1270, 1299, 1330, 1356, 1367, 1387, 1411, 1424, 1455, 1473, 1484, 1516, 1523, 1531, 1627, 1652, 1653, 1694, 3003, 3014, 3043, 3075, 3096, 3106, 3140, 3161, 3163, 3172, 3179, 3199, 3492, 3579, 3810
Zero-point energy: 6.578 eV
Entropy at 298.15 K (vibrations below 60 cm^-1 counted as 60): 473.2 J/(mol K)
Rotational constants (GHz): 1.100, 0.518, 0.389

N#Cc1c(C(=O)O)c(O)c2nnccc2c1C(N)=O, C11H6N4O4

Harmonic vibrations (cm^-1): 43, 54, 61, 74, 108, 150, 161, 165, 198, 226, 270, 296, 318, 328, 372, 392, 406, 411, 458, 477, 497, 529, 563, 576, 603, 612, 638, 664, 690, 700, 710, 733, 779, 792, 834, 852, 874, 899, 978, 1007, 1074, 1084, 1118, 1140, 1166, 1199, 1226, 1290, 1329, 1351, 1376, 1406, 1434, 1460, 1478, 1520, 1588, 1624, 1640, 1672, 1747, 1804, 2279, 3213, 3239, 3589, 3599, 3718, 3763
Zero-point energy: 4.564 eV
Entropy at 298.15 K (vibrations below 60 cm^-1 counted as 60): 528.1 J/(mol K)
Rotational constants (GHz): 0.493, 0.399, 0.228